# Electron affinities of radicals (calculated, gas phase, 298.15 K, ±0.02 eV)

radical: anion, electron affinity (eV)
- [C]#CCNC(=O)OCC: [C-]#CCNC(=O)OCC, 3.323
- C#CC[N]C(=O)OCC: C#CC[N-]C(=O)OCC, 2.930
- [C]#CCNC(=O)OCO: [C-]#CCNC(=O)OCO, 3.466
- C#CC[N]C(=O)OCO: C#CC[N-]C(=O)OCO, 3.267
- [C]#CCNC(=O)OCS: [C-]#CCNC(=O)OCS, 3.448
- C#CC[N]C(=O)OCS: C#CC[N-]C(=O)OCS, 3.219
- C#CCNC(=O)OC[S]: C#CCNC(=O)OC[S-], 2.788
- [C]#CCOC(=O)NCF: [C-]#CCOC(=O)NCF, 3.402
- C#CCOC(=O)[N]CF: C#CCOC(=O)[N-]CF, 3.257
- [C]#CCOC(=O)NCO: [C-]#CCOC(=O)NCO, 3.382
- C#CCOC(=O)[N]CO: C#CCOC(=O)[N-]CO, 3.160
- C#CCOC(=O)NC[O]: C#CCOC(=O)NC[O-], 2.567
- [C]#CCOC(=O)NCS: [C-]#CCOC(=O)NCS, 3.376
- C#CCOC(=O)[N]CS: C#CCOC(=O)[N-]CS, 3.208
- C#CCOC(=O)NC[S]: C#CCOC(=O)NC[S-], 2.588
- C=CC[N]C(=O)OC: C=CC[N-]C(=O)OC, 2.786